Calculated reaction thermochemistry (gas phase, 298.15 K, machine-learned potential, ±0.9 kcal/mol):

reaction	heat of reaction (kcal/mol)	ΔG (kcal/mol)
CSc1onc(F)c1C#Cc1ncnc(C)n1 + chlorine, ClCl -> CSc1onc(F)c1C#Cc1ncnc(CCl)n1 + hydrogen chloride, Cl	-23.9	-22.6
CSc1onc(F)c1C#Cc1ncnc(C)n1 + hydrogen, [H][H] -> CSc1onc(F)c1C=Cc1ncnc(C)n1	-48.1	-38.8
CSc1sc(C(F)(F)F)c(C(=O)C2CCCC2)c1C(C)=O + methylamine, CN -> CN=C(c1c(C(F)(F)F)sc(SC)c1C(C)=O)C1CCCC1 + water, O	0.0	1.5
CSc1sc(C(F)(F)F)c(C(=O)C2CCCC2)c1C(C)=O + hydrogen cyanide, C#N -> CSc1sc(C(F)(F)F)c(C(O)(C#N)C2CCCC2)c1C(C)=O	-6.9	5.2
CSc1snnc1C + chlorine, ClCl -> CSc1snnc1CCl + hydrogen chloride, Cl	-25.6	-24.7
CSc1snnc1C + hydrogen peroxide, OO -> Cc1nnsc1S(C)=O + water, O	-46.7	-45.1
CSc1snnc1NS(=O)(=O)c1nn[nH]n1 + hydrogen peroxide, OO -> CS(=O)c1snnc1NS(=O)(=O)c1nn[nH]n1 + water, O	-49.0	-47.2
CSc1snnc1NS(=O)(=O)c1nn[nH]n1 + chlorine, ClCl -> O=S(=O)(Nc1nnsc1SCCl)c1nn[nH]n1 + hydrogen chloride, Cl	-27.2	-26.1